## Geometry, computed (isolated molecules, Å, at the energy minimum)

24
C9H13BrO
C 1.6965 -0.7450 -1.8236
H -2.6861 -0.2776 1.3976
H 2.5724 -0.9231 -1.1968
H -0.6693 -1.8831 0.4298
H -1.1327 0.3712 -0.4684
C -1.6921 1.6684 1.8073
Br 1.0613 -3.4912 -1.4114
H 2.1283 1.3822 -2.0355
C -0.2693 0.2256 0.1942
H 0.4683 0.9185 -2.4408
H -0.3031 -1.5309 -1.9953
C 0.1518 -1.2515 0.0932
H 0.9981 -1.4338 0.7603
H -2.1293 2.1213 0.9293
C 0.8504 1.0961 -0.3563
C 1.3003 0.7355 -1.7545
C -2.0262 0.2274 2.0890
H 1.9628 -1.0187 -2.8431
C -0.6598 0.6053 1.5922
H 0.1484 0.5736 2.3098
O 1.3704 1.9797 0.2862
H -1.5634 2.3357 2.6443
H -2.1301 -0.0791 3.1178
C 0.5524 -1.6064 -1.3253
SMILES: O=C1CC[C@@H](Br)C[C@H]1C1CC1

16
C4H8O3S
H -3.0549 1.2441 0.8430
H 2.9875 -1.1465 -1.0200
H 0.0700 0.5455 -1.8973
H 1.7598 -2.4049 -0.9889
S -0.7888 1.3100 0.3655
H 2.3289 -1.6952 0.5363
C -2.2666 0.4953 0.8831
H -2.1328 0.1424 1.9019
C 1.0259 -0.4553 -0.6229
O -0.9632 1.6438 -1.0348
H -2.4770 -0.3248 0.2032
O 0.7374 -0.1708 -1.8908
H 0.7654 -0.1546 1.4565
C 2.0930 -1.4889 -0.5028
O -0.5274 2.3544 1.3068
C 0.4430 0.1056 0.4611
SMILES: C/C(O)=C/S(C)(=O)=O

26
C8H15NO2
H 0.3116 2.5574 1.3540
H 2.5076 0.7465 -1.0856
H -0.9325 0.7288 0.3632
C 2.4609 0.2855 -0.1010
H 3.3350 0.5984 0.4715
C -2.5699 -1.0182 -1.2665
C -0.2407 -1.1352 -0.3837
H -0.8771 0.9416 -1.8048
H 0.1921 0.3060 2.5169
H -4.5448 -1.3611 -1.6075
H 0.5949 -1.7774 -0.1343
O -2.6111 0.1779 -1.5268
C -1.3410 -1.7363 -0.8529
H 2.0757 2.5060 1.4337
O 0.0178 1.0084 -1.4424
C 1.1881 0.7096 0.6290
H 1.2626 2.7408 -0.1223
H 1.9532 0.3380 2.6113
N -3.6759 -1.7981 -1.3630
C 1.1092 0.0287 1.9940
H 2.5218 -0.7964 -0.2263
H -3.6712 -2.7552 -1.0703
H 1.1391 -1.0586 1.9168
H -1.3548 -2.8152 -0.9477
C 1.2106 2.2233 0.8327
C -0.0611 0.3547 -0.1878
SMILES: CC(C)(C)[C@@H](O)/C=C\C(N)=O

19
C8H9NO
H -0.5067 -1.9514 -0.7655
H -0.1247 2.1387 -0.2528
H 2.9528 -0.0572 -1.7451
C -1.7288 -1.1731 0.8078
H -1.7516 2.1577 1.6116
H -2.1506 -2.1298 1.0756
N -0.2824 0.1011 -0.5945
C -0.6177 1.2387 0.0867
C -2.1457 0.0055 1.5569
C 2.4100 -0.2583 0.2702
C 2.1469 -0.0725 -1.0206
O -2.9577 -0.0339 2.4786
H 0.7188 1.0812 -2.1168
H 1.6238 -0.2784 1.0128
H 3.4245 -0.3959 0.6126
C -0.8350 -1.0879 -0.2045
H 0.5573 -0.6465 -2.3308
C 0.7712 0.1266 -1.5908
C -1.5045 1.2353 1.1086
SMILES: C=CCn1ccc(=O)cc1